**Proton affinities of CCC(=O)NCCl (computed, isolated molecules, 298.15 K, machine-learned potential, ±1.8 kJ/mol)**

ion formed       atom  proton affinity (kJ/mol)
CCC(=[OH+])NCCl  O     864.4